Reaction thermochemistry, computed (isolated molecules, 298.15 K, ±0.6 kcal/mol)

| reaction | type | reaction enthalpy (kcal/mol) |
| --- | --- | --- |
| Sc1nc(Cl)co1 + ClCl → Sc1nc(Cl)c(Cl)o1 + Cl | chlorination of the aromatic ring | -24.4 |